**Reaction enthalpies from bond strengths, calculated (gas phase, 298.15 K, bond dissociation enthalpies in kJ/mol, ±3 kJ/mol)**

C#CC1CC(c2ccccc2)OC1=O + N -> C#CC1CC(N)OC1=O + c1ccccc1
Broken: C-C in C#CC1CC(c2ccccc2)OC1=O 425.8, N-H in N 448.6
Formed: C-N in C#CC1CC(N)OC1=O 385.2, C-H in c1ccccc1 471.0
ΔH = 874.4 - 856.2 = 18.2 kJ/mol